**Reaction energies, calculated (isolated molecules, 298.15 K, machine-learned potential, ±0.8 kcal/mol)**

reaction: heat of reaction (kcal/mol)
CC(=O)OCNC(=O)CS(C)(=O)=O + ClCl (chlorine) ⇌ CC(=O)OC(Cl)NC(=O)CS(C)(=O)=O + Cl (hydrogen chloride): -26.5
CC(=O)OCNC(=O)CS(C)(=O)=O + C (methane) ⇌ CC (ethane) + CS(=O)(=O)CC(=O)NCOC=O: 11.3